# Enthalpies of isomers (calculated, gas phase, 298.15 K)

## C5H11NOSi (±0.18 kcal/mol)

isomer: enthalpy above the lowest of these (kcal/mol)
- CC(=O)N/C=C/C[SiH3]: 0.6
- CC(=O)N/C=C\C[SiH3]: 0.0

## C7H9ClO2 (±0.2 kcal/mol)

- C=CC[C@@H]1COC(=O)[C@@H]1Cl: 0.1
- C=CC[C@@H]1COC(=O)[C@H]1Cl: 0.0

## C13H20OSSi (±0.7 kcal/mol)

- Cc1ccc(COC(=S)C[Si](C)(C)C)cc1: 10.4
- C[Si](C)(C)CSC(=O)CCc1ccccc1: 0.0

## C8H12F3NO3 (±0.2 kcal/mol)

- CCO[C@@]1(NC(=O)O)[C@@H](C)[C@H]1C(F)(F)F: 3.3
- CCO[C@@]1(NC(=O)O)[C@H](C)[C@@H]1C(F)(F)F: 3.0
- CCO[C@@]1(NC(=O)O)[C@@H](C(F)(F)F)[C@@H]1C: 1.7
- CCO[C@]1(NC(=O)O)[C@@H](C(F)(F)F)[C@@H]1C: 0.0